**Computed enthalpies of isomers (gas phase, 298.15 K, ±0.011 eV)**

**C11H13N**

| isomer | enthalpy above the lowest of these (eV) |
| --- | --- |
| C=C(C)/C(C)=C/c1ccncc1 | 0.000 |
| C=C(C)/C(C)=C\c1ccncc1 | 0.093 |

**C11H17N3O3S**

| isomer | enthalpy above the lowest of these (eV) |
| --- | --- |
| CO[C@]1(O)NC[C@H](Cc2ccns2)[C@H]1NC(C)=O | 0.000 |
| CO[C@]1(O)NC[C@@H](Cc2ccns2)[C@@H]1NC(C)=O | 0.009 |
| CO[C@]1(O)NC[C@H](Cc2ccns2)[C@@H]1NC(C)=O | 0.053 |
| CO[C@]1(O)NC[C@@H](Cc2ccns2)[C@H]1NC(C)=O | 0.100 |